Reaction energies, calculated (gas phase, 298.15 K, from a machine-learned potential, ±0.6 kcal/mol)

reaction: type; ΔH (kcal/mol)
N#CC1CC(Cc2ccccc2)CO1 + O[N+](=O)[O-] → N#CC1CC(Cc2ccccc2[N+](=O)[O-])CO1 + O: nitration of the aromatic ring with nitric acid; -28.7
N#CC1CC(Cc2ccccc2)CO1 + ClCl → N#CC1OCC(Cc2ccccc2)C1Cl + Cl: chlorination of a saturated carbon; -28.6
N#CC1CC(Cl)CO1 + O → N#CC1CC(O)CO1 + Cl: exchange of chlorine for hydroxyl; 3.6
N#CC1CC(Cl)CO1 + O → NC(=O)C1CC(Cl)CO1: addition of water to the C≡N bond; -23.5
N#CC1CC(N)CO1 + C → C#N + CC1CC(N)CO1: exchange of groups with methane; 4.8
N#CC1CC(N)CO1 + ClCl → N#CC1CC(N)(Cl)CO1 + Cl: chlorination of a saturated carbon; -33.7
N#CC1CC(O)CO1 + C → C#N + CC1CC(O)CO1: exchange of groups with methane; 4.0
N#CC1CC(O)CO1 → N#CC1CC(=O)CO1 + [H][H]: loss of hydrogen from the alcohol; 16.1
N#CC1CC(c2ccccc2)CO1 + C → C#N + CC1CC(c2ccccc2)CO1: exchange of groups with methane; 4.9
N#CC1CC(c2ccccc2)CO1 + ClCl → N#CC1OCC(c2ccccc2)C1Cl + Cl: chlorination of a saturated carbon; -27.1
N#CC1COC(Br)C1 + ClCl → N#CC1(Cl)COC(Br)C1 + Cl: chlorination of a saturated carbon; -23.1
N#CC1COC(Br)C1 + Cl → N#CC1COC(Cl)C1 + Br: exchange of bromine for chlorine; 1.5
N#CC1COC(C(F)(F)F)C1 + ClCl → N#CC1(Cl)COC(C(F)(F)F)C1 + Cl: chlorination of a saturated carbon; -24.7
N#CC1COC(C(F)(F)F)C1 + C → CC1CC(C#N)CO1 + FC(F)F: exchange of groups with methane; 4.7
N#CC1COC(C=O)C1 + C → C#N + CC1COC(C=O)C1: exchange of groups with methane; 7.0
N#CC1COC(C=O)C1 + C#N → N#CC1COC(C(O)C#N)C1: addition of hydrogen cyanide to the carbonyl group; -16.8
N#CC1COC(CN)C1 + C → CC1CC(C#N)CO1 + CN: exchange of groups with methane; 6.0
N#CC1COC(CN)C1 + ClCl → N#CC1CC(CN)OC1Cl + Cl: chlorination of a saturated carbon; -32.1
N#CC1COC(CO)C1 + C → CC1CC(C#N)CO1 + CO: exchange of groups with methane; 6.6
N#CC1COC(CO)C1 + ClCl → N#CC1CC(CO)OC1Cl + Cl: chlorination of a saturated carbon; -32.2
N#CC1COC(Cc2ccccc2)C1 + ClCl → N#CC1COC(Cc2ccccc2Cl)C1 + Cl: chlorination of the aromatic ring; -29.5
N#CC1COC(Cc2ccccc2)C1 + C → CC1CC(C#N)CO1 + Cc1ccccc1: exchange of groups with methane; 3.9
N#CC1COC(Cl)C1 + ClCl → N#CC1COC(Cl)C1Cl + Cl: chlorination of a saturated carbon; -25.9
N#CC1COC(Cl)C1 + O → N#CC1COC(O)C1 + Cl: exchange of chlorine for hydroxyl; -0.5